## Computed conformers of COC(=O)[C@@H]1CCCc2ncoc21 (gas phase, atoms numbered as in the SMILES, hydrogens last, machine-learned potential, ±0.4 kJ/mol)

{"conformer": "1", "shape": "C1-O2-C3-O4 -1°; O2-C3-C5-C6 128°", "relative_energy_kj_per_mol": 0.0}
{"conformer": "2", "shape": "C1-O2-C3-O4 0°; O2-C3-C5-C6 78°", "relative_energy_kj_per_mol": 0.4}
{"conformer": "3", "shape": "C1-O2-C3-O4 -1°; O2-C3-C5-C6 -99°", "relative_energy_kj_per_mol": 0.5}
{"conformer": "4", "shape": "C1-O2-C3-O4 1°; O2-C3-C5-C6 -127°", "relative_energy_kj_per_mol": 0.7}